# Reaction thermochemistry (computed, gas phase, 298.15 K, from a machine-learned potential, ±0.04 eV)

{"reaction": "O=[N+]([O-])CNS(=O)(=O)c1cccc(C2CC2)c1 + O[N+](=O)[O-] (nitric acid) = O=[N+]([O-])CNS(=O)(=O)c1cc(C2CC2)ccc1[N+](=O)[O-] + O (water)", "type": "nitration of the aromatic ring with nitric acid", "reaction_enthalpy_ev": -1.039}
{"reaction": "O=[N+]([O-])CNS(=O)(=O)c1cccc(C2CC2)c1 + ClCl (chlorine) = O=[N+]([O-])CNS(=O)(=O)c1cc(C2CC2)ccc1Cl + Cl (hydrogen chloride)", "type": "chlorination of the aromatic ring", "reaction_enthalpy_ev": -1.119}
{"reaction": "O=[N+]([O-])CNS(=O)(=O)c1cccc(F)c1 + 3 [H][H] (hydrogen) = NCNS(=O)(=O)c1cccc(F)c1 + 2 O (water)", "type": "reduction of the nitro group with hydrogen", "reaction_enthalpy_ev": -4.590}
{"reaction": "O=[N+]([O-])CNS(=O)(=O)c1cccc(F)c1 + ClCl (chlorine) = O=[N+]([O-])CNS(=O)(=O)c1cc(F)cc(Cl)c1 + Cl (hydrogen chloride)", "type": "chlorination of the aromatic ring", "reaction_enthalpy_ev": -1.190}
{"reaction": "O=[N+]([O-])CNS(=O)(=O)c1cccc([N+](=O)[O-])c1 + ClCl (chlorine) = O=[N+]([O-])c1cccc(S(=O)(=O)NC(Cl)[N+](=O)[O-])c1 + Cl (hydrogen chloride)", "type": "chlorination of a saturated carbon", "reaction_enthalpy_ev": -0.909}
{"reaction": "O=[N+]([O-])CNS(=O)(=O)c1cccc([N+](=O)[O-])c1 + 3 [H][H] (hydrogen) = NCNS(=O)(=O)c1cccc([N+](=O)[O-])c1 + 2 O (water)", "type": "reduction of the nitro group with hydrogen", "reaction_enthalpy_ev": -4.588}
{"reaction": "O=[N+]([O-])c1cccc(S(=O)(=O)NCBr)c1 + ClCl (chlorine) = O=[N+]([O-])c1cccc(S(=O)(=O)NC(Cl)Br)c1 + Cl (hydrogen chloride)", "type": "chlorination of a saturated carbon", "reaction_enthalpy_ev": -1.021}
{"reaction": "O=[N+]([O-])c1cccc(S(=O)(=O)NCBr)c1 + ClCl (chlorine) = O=[N+]([O-])c1ccc(Cl)c(S(=O)(=O)NCBr)c1 + Cl (hydrogen chloride)", "type": "chlorination of the aromatic ring", "reaction_enthalpy_ev": -1.142}